# Enthalpies of isomers (calculated, isolated molecules, 298.15 K)

## C11H17NO3 (±0.011 eV)

| isomer | enthalpy above the lowest of these (eV) |
| --- | --- |
| COCC[C@H](O)[C@@H](O)c1ccc(N)cc1 | 0.002 |
| COCC[C@H](O)[C@H](O)c1ccc(N)cc1 | 0.000 |

## C7H11NO4 (±0.01 eV)

| isomer | enthalpy above the lowest of these (eV) |
| --- | --- |
| COCCC(=O)/C=C(\O)C(N)=O | 0.000 |
| COCCC(=O)/C=C(/O)C(N)=O | 0.144 |

## C6H14O2 (±0.016 eV)

| isomer | enthalpy above the lowest of these (eV) |
| --- | --- |
| COC(C)(C)CCO | 0.351 |
| CC(C)(CO)CCO | 0.000 |
| COCC(C)(C)OC | 0.820 |
| COCC[C@H](C)OC | 0.885 |
| COCC(C)(C)CO | 0.384 |
| C[C@H](CO)CCCO | 0.184 |

## C2H6N2S (±0.007 eV)

| isomer | enthalpy above the lowest of these (eV) |
| --- | --- |
| N[C@H]1N[C@H]1S | 0.000 |
| N[C@H]1N[C@@H]1S | 0.014 |

## C14H19NO2 (±0.012 eV)

| isomer | enthalpy above the lowest of these (eV) |
| --- | --- |
| COc1ccc([C@H]2NC(=O)[C@H]2C(C)(C)C)cc1 | 0.143 |
| COc1ccc([C@H]2NC(=O)[C@@H]2C(C)(C)C)cc1 | 0.000 |

## C9H15NO (±0.009 eV)

| isomer | enthalpy above the lowest of these (eV) |
| --- | --- |
| C1CC[C@H]2[C@H](C1)[C@H]1NCO[C@H]21 | 1.210 |
| C1CC[C@H]2[C@H](C1)[C@@H]1NCO[C@@H]21 | 2.422 |
| C1CC[C@H]2[C@H](C1)[C@H]1NCO[C@@H]21 | 0.000 |
| C1CC[C@H]2[C@H](C1)[C@@H]1NCO[C@H]21 | 0.125 |